**Computed conformers of O=C(/C=C\Br)OC[N+](=O)[O-] (isolated molecules, atoms numbered as in the SMILES, hydrogens last, ±0.4 kJ/mol)**

| conformer | shape | ΔE (kJ/mol) |
| --- | --- | --- |
| 1 | O1-C2-C3-C4 1°; O1-C2-O6-C7 4°; C2-O6-C7-N8 80°; O6-C7-N8-O9 -3° | 0.00 |
| 2 | O1-C2-C3-C4 179°; O1-C2-O6-C7 -4°; C2-O6-C7-N8 -78°; O6-C7-N8-O9 -179° | 4.76 |